A distorted molecule: computed positions (Å) and forces (eV/Å, ±0.009); atoms in the order of the SMILES, hydrogens last

CP(C)C[C@@H](O)[C@@H](O)[SiH3]:

Energy above the relaxed shape: 0.21 eV

24
positions, forces
C -0.25 0.53 -3.08 -0.01 0.02 0.00
P -0.63 -0.72 -1.79 -0.02 0.00 -0.04
C -2.33 -0.20 -1.34 0.01 0.02 0.00
C 0.30 0.01 -0.38 -0.01 0.07 0.02
C 0.26 -0.88 0.85 -0.06 -0.51 -0.63
O 0.76 -2.20 0.49 1.74 1.89 5.30
C 1.11 -0.37 2.01 0.08 -0.37 -0.16
O 2.49 -0.34 1.65 0.02 -0.02 -0.01
Si 0.66 1.34 2.65 -0.02 0.02 -0.01
H -0.85 0.33 -3.96 0.00 0.00 0.00
H -0.45 1.54 -2.73 0.01 0.00 0.00
H 0.80 0.45 -3.36 -0.01 0.00 0.01
H -3.02 -0.46 -2.15 0.00 0.00 0.00
H -2.39 0.87 -1.16 -0.01 0.00 0.00
H -2.66 -0.73 -0.45 -0.01 -0.01 0.00
H -0.10 1.00 -0.14 0.00 0.03 -0.01
H 1.34 0.14 -0.68 -0.02 0.00 0.01
H -0.78 -0.97 1.21 0.05 -0.04 0.00
H 0.46 -2.44 -0.31 -1.75 -1.10 -4.49
H 0.96 -1.09 2.83 0.01 0.01 0.02
H 2.68 -1.20 1.27 0.00 0.02 0.01
H 1.04 2.38 1.68 0.00 -0.01 0.00
H -0.80 1.40 2.87 0.00 -0.01 0.00
H 1.35 1.58 3.93 0.00 -0.02 -0.02

Bond to hydrogen, length, relaxed length, force on H away from its neighbour:
C1–H10 1.08 1.08 0.00
C1–H11 1.09 1.09 0.00
C1–H12 1.09 1.09 -0.01
C3–H13 1.10 1.10 0.00
C3–H14 1.09 1.09 0.00
C3–H15 1.09 1.09 0.01
C4–H16 1.09 1.09 0.02
C4–H17 1.09 1.09 -0.02
C5–H18 1.10 1.10 -0.04
O6–H19 0.89 0.96 4.94
C7–H20 1.10 1.10 0.01
O8–H21 0.96 0.96 -0.02
Si9–H22 1.47 1.47 -0.01
Si9–H23 1.48 1.48 0.00
Si9–H24 1.47 1.47 -0.02